Conformers of CCOc1ccc2c(NC=O)cccc2c1C(F)F, calculated (gas phase, atoms numbered as in the SMILES, hydrogens last, ±0.1 kcal/mol)

{"conformer": "1", "shape": "C1-C2-O3-C4 -179°; C2-O3-C4-C5 -2°; C7-C8-N9-C10 -138°; C8-N9-C10-O11 -176°; C15-C16-C17-F18 59°", "delta_e_kcal_per_mol": 0.00}
{"conformer": "2", "shape": "C1-C2-O3-C4 178°; C2-O3-C4-C5 3°; C7-C8-N9-C10 179°; C8-N9-C10-O11 0°; C15-C16-C17-F18 -60°", "delta_e_kcal_per_mol": 0.60}
{"conformer": "3", "shape": "C1-C2-O3-C4 -179°; C2-O3-C4-C5 0°; C7-C8-N9-C10 63°; C8-N9-C10-O11 173°; C15-C16-C17-F18 57°", "delta_e_kcal_per_mol": 0.81}
{"conformer": "4", "shape": "C1-C2-O3-C4 180°; C2-O3-C4-C5 -1°; C7-C8-N9-C10 65°; C8-N9-C10-O11 -10°; C15-C16-C17-F18 58°", "delta_e_kcal_per_mol": 1.12}
{"conformer": "5", "shape": "C1-C2-O3-C4 74°; C2-O3-C4-C5 11°; C7-C8-N9-C10 -179°; C8-N9-C10-O11 1°; C15-C16-C17-F18 -59°", "delta_e_kcal_per_mol": 1.67}